Bonds broken and formed, calculated (isolated molecules, 298.15 K, bond dissociation enthalpies in kcal/mol, from a machine-learned potential, ±0.5 kcal/mol)

O=CCCCCCBr + C → CC=O + CCCCCBr; broken C-C in O=CCCCCCBr 83.8, C-H in C 104.7; formed C-C in CC=O 84.4, C-H in CCCCCBr 101.5; ΔH 188.5 - 185.9 = 2.6 kcal/mol